Relaxed molecules: computed positions (bohr); atoms in the order of the SMILES, hydrogens last

atom,x (bohr),y (bohr),z (bohr)
C1,-0.870,-5.987,-3.122
C2,0.656,-4.599,-2.155
C3,2.453,-2.890,-0.935
C4,1.213,-1.255,1.107
C5,-0.879,0.467,0.081
Si6,0.366,2.809,-2.327
C7,-2.333,1.722,2.236
C8,-0.895,3.745,3.608
O9,1.106,4.583,2.896
H10,-2.191,-7.222,-3.988
H11,3.971,-4.002,-0.096
H12,3.328,-1.694,-2.375
H13,0.423,-2.502,2.551
H14,2.677,-0.114,2.007
H15,-2.224,-0.728,-0.936
H16,0.008,1.732,-4.885
H17,-1.084,5.189,-2.196
H18,3.089,3.304,-2.001
H19,-2.951,0.329,3.638
H20,-4.069,2.621,1.551
H21,-1.791,4.488,5.340

Bonds of each atom but hydrogen, with their lengths:
C1: C2 2.278, H10 2.005
C2: C1 2.278, C3 2.764
C3: C2 2.764, C4 2.895, H11 2.060, H12 2.066
C4: C3 2.895, C5 2.897, H13 2.065, H14 2.063
C5: C4 2.897, Si6 3.582, C7 2.887, H15 2.067
Si6: C5 3.582, H16 2.798, H17 2.790, H18 2.787
C7: C5 2.887, C8 2.836, H19 2.071, H20 2.072
C8: C7 2.836, O9 2.283, H21 2.087
O9: C8 2.283

Double bond: C8=O9
Triple bond: C1#C2

C5 [C@H]: H15, Si6, C7 anticlockwise seen from C4

SMILES: C#CCC[C@H]([SiH3])CC=O


atom,x (bohr),y (bohr),z (bohr)
C1,0.727,5.880,-3.460
C2,1.266,4.000,-1.884
C3,-0.446,1.789,-1.451
O4,-0.935,1.700,1.192
C5,-2.847,-0.034,1.825
C6,-3.110,-0.196,4.617
C7,-1.675,1.108,6.205
N8,-2.022,0.833,8.920
O9,-0.612,2.105,10.246
O10,-3.647,-0.604,9.712
C11,0.753,-0.639,-2.376
C12,0.105,-1.642,-4.718
C13,1.256,-3.827,-5.616
C14,3.054,-4.987,-4.116
F15,4.169,-7.104,-4.961
C16,3.735,-4.051,-1.771
C17,2.573,-1.860,-0.912
H18,2.030,7.421,-3.760
H19,-1.035,5.923,-4.499
H20,3.033,3.964,-0.847
H21,-2.222,2.096,-2.475
H22,-4.658,0.549,0.997
H23,-2.417,-1.920,1.079
H24,-4.535,-1.452,5.371
H25,-0.205,2.421,5.715
H26,-1.310,-0.709,-5.863
H27,0.773,-4.631,-7.428
H28,5.141,-5.030,-0.661
H29,3.061,-1.104,0.924

Bonds of each atom but hydrogen, with their lengths:
C1: C2 2.512, H18 2.040, H19 2.046
C2: C1 2.512, C3 2.830, H20 2.049
C3: C2 2.830, O4 2.689, C11 2.862, H21 2.073
O4: C3 2.689, C5 2.658
C5: O4 2.658, C6 2.809, H22 2.075, H23 2.073
C6: C5 2.809, C7 2.506, H24 2.044
C7: C6 2.506, N8 2.751, H25 2.031
N8: C7 2.751, O9 2.316, O10 2.309
O9: N8 2.316
O10: N8 2.309
C11: C3 2.862, C12 2.629, C17 2.636
C12: C11 2.629, C13 2.628, H26 2.045
C13: C12 2.628, C14 2.613, H27 2.040
C14: C13 2.613, F15 2.538, C16 2.615
F15: C14 2.538
C16: C14 2.615, C17 2.625, H28 2.041
C17: C11 2.636, C16 2.625, H29 2.045

Double bonds: C1=C2, C6=C7, N8=O9
Aromatic bonds: C11:C12, C11:C17, C12:C13, C13:C14, C14:C16, C16:C17

C3 [C@H]: H21, O4, C11 anticlockwise seen from C2
C6=C7 E: C5 and N8 on opposite sides

SMILES: C=C[C@H](OC/C=C/[N+](=O)[O-])c1ccc(F)cc1


atom,x (bohr),y (bohr),z (bohr)
N1,6.056,-3.651,-2.777
C2,5.211,-3.617,-0.766
C3,4.191,-3.599,1.797
C4,2.181,-1.609,2.292
O5,1.724,-0.790,4.338
O6,0.988,-1.012,0.104
N7,-0.964,0.794,0.460
C8,-1.998,1.314,-1.655
B9,-4.208,3.312,-1.498
O10,-4.896,4.348,0.735
O11,-5.381,3.940,-3.680
H12,3.345,-5.436,2.196
H13,5.700,-3.303,3.157
H14,-1.357,0.419,-3.388
H15,-3.889,3.724,2.112
H16,-6.700,5.161,-3.428

Bonds of each atom but hydrogen, with their lengths:
N1: C2 2.182
C2: N1 2.182, C3 2.759
C3: C2 2.759, C4 2.871, H12 2.061, H13 2.053
C4: C3 2.871, O5 2.251, O6 2.563
O5: C4 2.251
O6: C4 2.563, N7 2.683
N7: O6 2.683, C8 2.411
C8: N7 2.411, B9 2.983, H14 2.053
B9: C8 2.983, O10 2.556, O11 2.556
O10: B9 2.556, H15 1.816
O11: B9 2.556, H16 1.815

Double bonds: C4=O5, N7=C8
Triple bond: N1#C2

N7=C8 E: O6 and B9 on opposite sides

SMILES: N#CCC(=O)O/N=C/B(O)O


atom,x (bohr),y (bohr),z (bohr)
C1,-6.059,-2.246,-1.226
C2,-4.346,-0.949,0.705
C3,-4.625,-2.228,3.273
C4,-5.185,1.819,0.903
C5,-1.593,-0.973,-0.230
Br6,-0.428,-4.422,-1.010
C7,0.343,0.202,1.558
C8,2.851,0.676,0.312
C9,4.926,-0.885,0.764
C10,7.216,-0.456,-0.435
C11,7.453,1.560,-2.119
C12,9.811,2.010,-3.374
N13,11.715,2.376,-4.390
C14,5.393,3.143,-2.584
C15,3.120,2.693,-1.366
H16,-5.653,-4.255,-1.365
H17,-8.027,-2.017,-0.665
H18,-5.824,-1.410,-3.097
H19,-3.563,-1.239,4.735
H20,-6.608,-2.231,3.834
H21,-3.977,-4.181,3.201
H22,-4.196,2.836,2.394
H23,-7.197,1.892,1.336
H24,-4.887,2.816,-0.879
H25,-1.509,-0.035,-2.063
H26,0.581,-1.011,3.204
H27,-0.410,2.004,2.219
H28,4.735,-2.459,2.053
H29,8.820,-1.670,-0.084
H30,5.594,4.707,-3.880
H31,1.530,3.930,-1.720

Bonds of each atom but hydrogen, with their lengths:
C1: C2 2.889, H16 2.054, H17 2.059, H18 2.063
C2: C1 2.889, C3 2.882, C4 2.899, C5 2.908
C3: C2 2.882, H19 2.060, H20 2.061, H21 2.059
C4: C2 2.899, H22 2.058, H23 2.059, H24 2.064
C5: C2 2.908, Br6 3.723, C7 2.885, H25 2.061
Br6: C5 3.723
C7: C5 2.885, C8 2.840, H26 2.058, H27 2.062
C8: C7 2.840, C9 2.636, C15 2.637
C9: C8 2.636, C10 2.620, H28 2.043
C10: C9 2.620, C11 2.637, H29 2.042
C11: C10 2.637, C12 2.709, C14 2.639
C12: C11 2.709, N13 2.189
N13: C12 2.189
C14: C11 2.639, C15 2.618, H30 2.041
C15: C8 2.637, C14 2.618, H31 2.045

Triple bond: C12#N13
Aromatic bonds: C8:C9, C8:C15, C9:C10, C10:C11, C11:C14, C14:C15

C5 [C@H]: H25, Br6, C7 anticlockwise seen from C2

SMILES: CC(C)(C)[C@H](Br)Cc1ccc(C#N)cc1


atom,x (bohr),y (bohr),z (bohr)
C1,5.133,1.701,0.149
C2,3.882,0.177,-1.416
C3,2.628,-2.217,-0.689
C4,1.867,-2.763,1.972
C5,-0.161,-2.265,0.021
C6,-1.613,0.099,0.144
C7,-4.065,0.287,-0.409
C8,-5.479,2.704,-0.209
F9,-6.393,3.426,-2.577
H10,5.344,1.260,2.133
H11,5.990,3.428,-0.525
H12,3.737,0.688,-3.395
H13,3.202,-3.834,-1.805
H14,2.068,-4.668,2.670
H15,2.163,-1.298,3.363
H16,-1.209,-3.891,-0.635
H17,-0.590,1.777,0.730
H18,-5.120,-1.358,-1.022
H19,-4.265,4.216,0.480
H20,-7.124,2.532,1.021

Bonds of each atom but hydrogen, with their lengths:
C1: C2 2.517, H10 2.043, H11 2.042
C2: C1 2.517, C3 2.799, H12 2.049
C3: C2 2.799, C4 2.821, C5 2.878, H13 2.047
C4: C3 2.821, C5 2.858, H14 2.039, H15 2.042
C5: C3 2.878, C4 2.858, C6 2.777, H16 2.043
C6: C5 2.777, C7 2.521, H17 2.051
C7: C6 2.521, C8 2.807, H18 2.048
C8: C7 2.807, F9 2.639, H19 2.058, H20 2.061
F9: C8 2.639

Double bonds: C1=C2, C6=C7

C6=C7 E: C5 and C8 on opposite sides

SMILES: C=C[C@H]1C[C@H]1/C=C/CF


atom,x (bohr),y (bohr),z (bohr)
C1,3.699,-1.905,-0.488
C2,2.141,-3.773,0.162
C3,-0.661,-3.578,-0.055
S4,-2.094,-3.956,3.099
C5,-0.845,-1.441,4.839
C6,-0.505,0.952,4.120
O7,-1.257,1.821,1.813
C8,-0.086,3.944,0.881
C9,2.376,4.610,1.507
C10,3.429,6.765,0.424
C11,2.059,8.216,-1.279
C12,-0.394,7.503,-1.910
C13,-1.477,5.372,-0.832
C14,-1.920,-5.533,-1.712
C15,-0.688,-7.542,-2.611
C16,-4.642,-5.034,-2.333
H17,5.723,-2.094,-0.287
H18,2.986,-0.146,-1.249
H19,2.883,-5.509,0.954
H20,-1.177,-1.705,-0.733
H21,-0.327,-1.910,6.758
H22,0.306,2.344,5.379
H23,3.471,3.447,2.777
H24,5.344,7.288,0.905
H25,2.894,9.880,-2.115
H26,-1.475,8.616,-3.238
H27,-3.382,4.794,-1.285
H28,1.281,-7.883,-2.204
H29,-1.645,-8.887,-3.814
H30,-5.392,-6.502,-3.563
H31,-4.835,-3.215,-3.286
H32,-5.791,-4.944,-0.625

Bonds of each atom but hydrogen, with their lengths:
C1: C2 2.518, H17 2.043, H18 2.045
C2: C1 2.518, C3 2.817, H19 2.047
C3: C2 2.817, S4 3.485, C14 2.855, H20 2.058
S4: C3 3.485, C5 3.303
C5: S4 3.303, C6 2.522, H21 2.042
C6: C5 2.522, O7 2.577, H22 2.045
O7: C6 2.577, C8 2.597
C8: O7 2.597, C9 2.626, C13 2.628
C9: C8 2.626, C10 2.632, H23 2.041
C10: C9 2.632, C11 2.623, H24 2.043
C11: C10 2.623, C12 2.631, H25 2.041
C12: C11 2.631, C13 2.622, H26 2.042
C13: C8 2.628, C12 2.622, H27 2.042
C14: C3 2.855, C15 2.522, C16 2.836
C15: C14 2.522, H28 2.039, H29 2.043
C16: C14 2.836, H30 2.057, H31 2.063, H32 2.060

Double bonds: C1=C2, C5=C6, C14=C15
Aromatic bonds: C8:C9, C8:C13, C9:C10, C10:C11, C11:C12, C12:C13

C3 [C@H]: H20, S4, C14 anticlockwise seen from C2
C5=C6 Z: S4 and O7 on the same side

SMILES: C=C[C@H](S/C=C\Oc1ccccc1)C(=C)C